Enthalpies of isomers, computed (isolated molecules, 298.15 K, machine-learned potential, ±0.5 kcal/mol):

**C11H17F3N2O4S**

isomer: relative enthalpy (kcal/mol)
CC(=O)[C@@]1(OC(F)(F)F)NC[C@]2(S(C)(=O)=O)CNCC[C@@H]21: 0.0
CC(=O)[C@@]1(OC(F)(F)F)NC[C@@]2(S(C)(=O)=O)CNCC[C@H]21: 1.7
CC(=O)[C@@]1(OC(F)(F)F)NC[C@@]2(S(C)(=O)=O)CNCC[C@@H]21: 4.0

**C10H17OP**

C#C[C@@H]1CCC[C@@H](P(C)(C)=O)C1: 0.0
C=CC/C=C/OCC(=C)P(C)C: 53.4

**C8H10O3S2**

CC(=O)Cc1ccc(S(C)(=O)=O)s1: 0.0
CS(=O)(=O)/C=C(\O)Cc1cccs1: 2.2
CS(=O)(=O)C/C(O)=C/c1cccs1: 2.3
CS(=O)(=O)c1cccc(OCS)c1: 4.1
C[S@@](=O)c1ccc(S(C)(=O)=O)cc1: 12.4
C[S@@](=O)CC(=O)SCc1ccco1: 17.8
C[S@@](=O)CSC(=O)Cc1ccco1: 18.5
CS(=O)(=O)CO/C=C\c1cccs1: 19.9